## Isomers, computed (gas phase, 298.15 K)

### C7H8N2O3 (±0.01 eV)

| isomer | enthalpy above the lowest of these (eV) |
| --- | --- |
| c1nc2c(o1)O[C@@H]1NCOC[C@@H]21 | 0.217 |
| c1nc2c(o1)O[C@@H]1NCOC[C@H]21 | 0.000 |

### C9H15NO (±0.02 eV)

| isomer | enthalpy above the lowest of these (eV) |
| --- | --- |
| C=C/C=C\O[C@@H](C=C)N(C)C | 1.419 |
| C=C[C@@H](O/C=C\N)C1CCC1 | 1.312 |
| C=CC/C=C\O[C@@H](C=C)CN | 1.274 |
| C=CC[C@@H](C=C)N/C=C\CO | 1.109 |
| CC(C)(C)/C=C/OCCC#N | 0.000 |

### C12H16BrClF2O4 (±0.013 eV)

| isomer | enthalpy above the lowest of these (eV) |
| --- | --- |
| O=C(O)O[C@@](Cl)([C@@H]1CC[C@@H](F)CO1)[C@@H]1C[C@H](Br)C[C@@H]1F | 0.231 |
| O=C(O)O[C@@](Cl)([C@@H]1CC[C@@H](F)CO1)[C@H]1C[C@@H](Br)C[C@H]1F | 0.096 |
| O=C(O)O[C@@](Cl)([C@@H]1CC[C@@H](F)CO1)[C@H]1C[C@@H](Br)C[C@@H]1F | 0.012 |
| O=C(O)O[C@@](Cl)([C@@H]1CC[C@@H](F)CO1)[C@H]1C[C@H](Br)C[C@H]1F | 0.000 |